## Calculated proton affinities (gas phase, 298.15 K, ±2 kJ/mol)

### NC1CCC(c2cccs2)CC1

ion formed: atom; proton affinity (kJ/mol)
- [NH3+]C1CCC(c2cccs2)CC1: N; 930

### NC1CCCCC1

- [NH3+]C1CCCCC1: N; 934